Calculated bond strengths (gas phase, 298.15 K, machine-learned potential, ±0.4 kcal/mol)

3-hydroxypyridine (Oc1cccnc1):

{"bond": "C-H", "radicals_formed": "Oc1[c]ccnc1 + hydrogen atom ([H])", "bond_dissociation_enthalpy_kcal_per_mol": 113.1}
{"bond": "C-H", "radicals_formed": "Oc1c[c]cnc1 + hydrogen atom ([H])", "bond_dissociation_enthalpy_kcal_per_mol": 113.0}
{"bond": "C-O", "radicals_formed": "hydroxyl radical ([OH]) + [c]1cccnc1", "bond_dissociation_enthalpy_kcal_per_mol": 111.2}
{"bond": "C-H", "radicals_formed": "Oc1cc[c]nc1 + hydrogen atom ([H])", "bond_dissociation_enthalpy_kcal_per_mol": 108.5}
{"bond": "C-H", "radicals_formed": "Oc1[c]nccc1 + hydrogen atom ([H])", "bond_dissociation_enthalpy_kcal_per_mol": 106.0}
{"bond": "O-H", "radicals_formed": "[O]c1cccnc1 + hydrogen atom ([H])", "bond_dissociation_enthalpy_kcal_per_mol": 88.4}

Oc1cccnc1Br:

{"bond": "C-O", "radicals_formed": "hydroxyl radical ([OH]) + Brc1[c]cccn1", "bond_dissociation_enthalpy_kcal_per_mol": 114.9}
{"bond": "C-H", "radicals_formed": "Oc1[c]ccnc1Br + hydrogen atom ([H])", "bond_dissociation_enthalpy_kcal_per_mol": 114.5}
{"bond": "C-H", "radicals_formed": "Oc1c[c]cnc1Br + hydrogen atom ([H])", "bond_dissociation_enthalpy_kcal_per_mol": 113.8}
{"bond": "C-H", "radicals_formed": "Oc1cc[c]nc1Br + hydrogen atom ([H])", "bond_dissociation_enthalpy_kcal_per_mol": 109.6}
{"bond": "O-H", "radicals_formed": "[O]c1cccnc1Br + hydrogen atom ([H])", "bond_dissociation_enthalpy_kcal_per_mol": 91.0}
{"bond": "C-Br", "radicals_formed": "Oc1[c]nccc1 + bromine atom ([Br])", "bond_dissociation_enthalpy_kcal_per_mol": 78.8}